Reaction thermochemistry, computed (isolated molecules, 298.15 K, from a machine-learned potential, ±0.8 kcal/mol)

reaction: heat of reaction (kcal/mol); ΔG (kcal/mol); log10 K
C=Cc1ccnc(OC(C)=O)c1 + bromine, BrBr -> CC(=O)Oc1cc(C(Br)CBr)ccn1: -25.8; -13.8; 10.1
C=Cc1ccnc(OC(C)=O)c1 + hydrogen, [H][H] -> CCc1ccnc(OC(C)=O)c1: -29.0; -20.4; 15.0
C=Cc1ccnc(OC(C)=O)c1 + chlorine, ClCl -> C=Cc1cc(Cl)nc(OC(C)=O)c1 + hydrogen chloride, Cl: -30.2; -29.6; 21.7
C=Cc1ccnc(OC(C)=O)c1 + water, O -> CC(=O)Oc1cc(CCO)ccn1: -8.7; 2.9; -2.1
C=Cc1ccnc(OC(C)=O)c1 + methane, C -> C=Cc1ccnc(OC=O)c1 + ethane, CC: 9.4; 9.0; -6.6
C=Cc1ccnc(OC(C)=O)c1 + hydrogen bromide, Br -> CC(=O)Oc1cc(C(C)Br)ccn1: -16.1; -5.0; 3.7
C=Cc1ccnc(OC(C)=O)c1 + chlorine, ClCl -> C=Cc1ccnc(OC(C)=O)c1Cl + hydrogen chloride, Cl: -27.2; -26.3; 19.3
C=Cc1ccnc(OC(C)=O)c1 + chlorine, ClCl -> C=Cc1ccnc(OC(=O)CCl)c1 + hydrogen chloride, Cl: -22.7; -21.9; 16.1
C=Cc1ccnc(OC)c1 + water, O -> COc1cc(C(C)O)ccn1: -9.8; 1.4; -1.0
C=Cc1ccnc(OC)c1 + nitric acid, O[N+](=O)[O-] -> C=Cc1ccnc(OC)c1[N+](=O)[O-] + water, O: -22.6; -21.5; 15.8
C=Cc1ccnc(OC)c1 + hydrogen chloride, Cl -> COc1cc(C(C)Cl)ccn1: -13.9; -3.0; 2.2
C=Cc1ccnc(OC)c1 + methane, C -> ethylene, C=C + COc1cc(C)ccn1: 6.3; 4.9; -3.6
C=Cc1ccnc(OC)c1 + hydrogen bromide, Br -> COc1cc(C(C)Br)ccn1: -16.1; -5.1; 3.7
C=Cc1ccnc(OC)c1 + chlorine, ClCl -> C=Cc1ccnc(OCCl)c1 + hydrogen chloride, Cl: -29.5; -28.9; 21.2
C=Cc1ccnc(OC)c1 + nitric acid, O[N+](=O)[O-] -> C=Cc1cc(OC)nc([N+](=O)[O-])c1 + water, O: -29.6; -28.2; 20.7
C=Cc1ccnc(OC)c1 + chlorine, ClCl -> C=Cc1ccnc(OC)c1Cl + hydrogen chloride, Cl: -26.6; -25.9; 19.0
C=Cc1ccnc(S)c1 + water, O -> OCCc1ccnc(S)c1: -7.6; 3.7; -2.7
C=Cc1ccnc(S)c1 + hydrogen bromide, Br -> CC(Br)c1ccnc(S)c1: -15.9; -4.9; 3.6
C=Cc1ccnc(S)c1 + chlorine, ClCl -> C=Cc1cc(S)nc(Cl)c1 + hydrogen chloride, Cl: -30.4; -30.0; 22.0
C=Cc1ccnc(S)c1 + nitric acid, O[N+](=O)[O-] -> C=Cc1ccnc(S)c1[N+](=O)[O-] + water, O: -22.6; -20.8; 15.3
C=Cc1ccnc(S)c1 + hydrogen chloride, Cl -> Sc1cc(CCCl)ccn1: -12.7; -2.3; 1.7
C=Cc1ccnc(S)c1 + hydrogen, [H][H] -> CCc1ccnc(S)c1: -28.8; -20.2; 14.8
C=Cc1ccnc(S)c1 + methane, C -> ethylene, C=C + Cc1ccnc(S)c1: 6.3; 4.8; -3.5
C=Cc1ccnc(S)c1 + hydrogen chloride, Cl -> CC(Cl)c1ccnc(S)c1: -13.8; -2.9; 2.1
CC(=O)Nc1cc(-c2ccccc2)ccn1 + methane, C -> ethane, CC + O=CNc1cc(-c2ccccc2)ccn1: 8.9; 8.7; -6.4
CC(=O)Nc1cc(-c2ccccc2)ccn1 + chlorine, ClCl -> CC(=O)Nc1cc(-c2ccccc2Cl)ccn1 + hydrogen chloride, Cl: -27.3; -26.5; 19.5
CC(=O)Nc1cc(-c2ccccc2)ccn1 + water, O -> acetic acid, CC(=O)O + Nc1cc(-c2ccccc2)ccn1: 1.9; 0.5; -0.3
CC(=O)Nc1cc(-c2ccccc2)ccn1 + nitric acid, O[N+](=O)[O-] -> CC(=O)Nc1cc(-c2ccccc2[N+](=O)[O-])ccn1 + water, O: -25.6; -24.0; 17.6
CC(=O)Nc1cc(-c2ccccc2)ccn1 + nitric acid, O[N+](=O)[O-] -> CC(=O)Nc1cc(-c2ccc([N+](=O)[O-])cc2)ccn1 + water, O: -30.2; -28.7; 21.0
CC(=O)Nc1cc(-c2ccccc2)ccn1 + chlorine, ClCl -> CC(=O)Nc1cc(-c2ccccc2)c(Cl)cn1 + hydrogen chloride, Cl: -26.5; -25.9; 19.0
CC(=O)Nc1cc(-c2ccccc2)ccn1 + chlorine, ClCl -> O=C(CCl)Nc1cc(-c2ccccc2)ccn1 + hydrogen chloride, Cl: -26.2; -24.9; 18.3
CC(=O)Nc1cc(C(=O)O)ccn1 + chlorine, ClCl -> O=C(CCl)Nc1cc(C(=O)O)ccn1 + hydrogen chloride, Cl: -26.1; -24.8; 18.2
CC(=O)Nc1cc(C(=O)O)ccn1 + chlorine, ClCl -> CC(=O)Nc1nccc(C(=O)O)c1Cl + hydrogen chloride, Cl: -20.1; -18.7; 13.7
CC(=O)Nc1cc(C(=O)O)ccn1 + nitric acid, O[N+](=O)[O-] -> CC(=O)Nc1cc(C(=O)O)cc([N+](=O)[O-])n1 + water, O: -27.5; -26.1; 19.1
CC(=O)Nc1cc(C(=O)O)ccn1 + methanol, CO -> COC(=O)c1ccnc(NC(C)=O)c1 + water, O: -5.3; -4.1; 3.0
CC(=O)Nc1cc(C(=O)O)ccn1 + nitric acid, O[N+](=O)[O-] -> CC(=O)Nc1nccc(C(=O)O)c1[N+](=O)[O-] + water, O: -16.7; -14.2; 10.4
CC(=O)Nc1cc(C(=O)O)ccn1 + chlorine, ClCl -> CC(=O)Nc1cc(C(=O)O)cc(Cl)n1 + hydrogen chloride, Cl: -30.0; -29.4; 21.6
CC(=O)Nc1cc(C(=O)O)ccn1 + methane, C -> CC(=O)Nc1cc(C)ccn1 + formic acid, O=CO: 7.0; 4.2; -3.1
CC(=O)Nc1cc(C(=O)O)ccn1 -> 2-acetamidopyridine, CC(=O)Nc1ccccn1 + carbon dioxide, O=C=O: -5.9; -16.7; 12.2
CC(=O)Nc1cc(C(C)(C)C)ccn1 + nitric acid, O[N+](=O)[O-] -> CC(=O)Nc1cc(C(C)(C)C)cc([N+](=O)[O-])n1 + water, O: -29.7; -28.3; 20.7
CC(=O)Nc1cc(C(C)(C)C)ccn1 + methane, C -> ethane, CC + CC(=O)Nc1cc(C(C)C)ccn1: 4.0; 2.3; -1.7
CC(=O)Nc1cc(C(C)(C)C)ccn1 + nitric acid, O[N+](=O)[O-] -> CC(=O)Nc1cc(C(C)(C)C)c([N+](=O)[O-])cn1 + water, O: -22.7; -21.1; 15.4
CC(=O)Nc1cc(C(C)(C)C)ccn1 + chlorine, ClCl -> CC(C)(C)c1ccnc(NC(=O)CCl)c1 + hydrogen chloride, Cl: -26.3; -25.0; 18.3
CC(=O)Nc1cc(C(C)(C)C)ccn1 + chlorine, ClCl -> CC(=O)Nc1cc(C(C)(C)CCl)ccn1 + hydrogen chloride, Cl: -28.4; -27.6; 20.3
CC(=O)Nc1cc(C(C)(C)C)ccn1 + chlorine, ClCl -> CC(=O)Nc1cc(C(C)(C)C)cc(Cl)n1 + hydrogen chloride, Cl: -31.1; -30.5; 22.4
CC(=O)Nc1cc(C(C)(C)C)ccn1 + chlorine, ClCl -> CC(=O)Nc1cc(C(C)(C)C)c(Cl)cn1 + hydrogen chloride, Cl: -25.4; -24.5; 18.0
CC(=O)Nc1cc(C(C)(C)C)ccn1 + water, O -> acetic acid, CC(=O)O + CC(C)(C)c1ccnc(N)c1: 2.2; 0.8; -0.6
CC(=O)Nc1cc(C(C)=O)ccn1 + nitric acid, O[N+](=O)[O-] -> CC(=O)Nc1cc(C(C)=O)cc([N+](=O)[O-])n1 + water, O: -27.6; -26.2; 19.2
CC(=O)Nc1cc(C(C)=O)ccn1 + hydrogen cyanide, C#N -> CC(=O)Nc1cc(C(C)(O)C#N)ccn1: -7.2; 4.3; -3.2
CC(=O)Nc1cc(C(C)=O)ccn1 + chlorine, ClCl -> CC(=O)Nc1cc(C(C)=O)c(Cl)cn1 + hydrogen chloride, Cl: -23.3; -22.8; 16.7
CC(=O)Nc1cc(C(C)=O)ccn1 + methanol, CO -> COC(C)(O)c1ccnc(NC(C)=O)c1: -8.0; 5.3; -3.9
CC(=O)Nc1cc(C(C)=O)ccn1 + methane, C -> CC(=O)Nc1cc(C)ccn1 + acetaldehyde, CC=O: 8.5; 5.5; -4.1
CC(=O)Nc1cc(C(C)=O)ccn1 + nitric acid, O[N+](=O)[O-] -> CC(=O)Nc1cc(C(C)=O)c([N+](=O)[O-])cn1 + water, O: -23.4; -22.0; 16.1
CC(=O)Nc1cc(C(C)=O)ccn1 + chlorine, ClCl -> CC(=O)Nc1nccc(C(C)=O)c1Cl + hydrogen chloride, Cl: -20.2; -18.9; 13.8
CC(=O)Nc1cc(C(C)=O)ccn1 + chlorine, ClCl -> CC(=O)c1ccnc(NC(=O)CCl)c1 + hydrogen chloride, Cl: -26.0; -24.8; 18.1
CC(=O)Nc1cc(C(C)C)ccn1 + methane, C -> ethane, CC + CCc1ccnc(NC(C)=O)c1: 4.0; 2.8; -2.1
CC(=O)Nc1cc(C(C)C)ccn1 + chlorine, ClCl -> CC(=O)Nc1cc(C(C)C)c(Cl)cn1 + hydrogen chloride, Cl: -28.0; -27.4; 20.1
CC(=O)Nc1cc(C(C)C)ccn1 + nitric acid, O[N+](=O)[O-] -> CC(=O)Nc1nccc(C(C)C)c1[N+](=O)[O-] + water, O: -20.9; -18.4; 13.5
CC(=O)Nc1cc(C(C)C)ccn1 + nitric acid, O[N+](=O)[O-] -> CC(=O)Nc1cc(C(C)C)c([N+](=O)[O-])cn1 + water, O: -26.6; -24.8; 18.2
CC(=O)Nc1cc(C(C)C)ccn1 + chlorine, ClCl -> CC(C)c1ccnc(NC(=O)CCl)c1 + hydrogen chloride, Cl: -26.3; -25.0; 18.3
CC(=O)Nc1cc(C(C)C)ccn1 + water, O -> acetic acid, CC(=O)O + CC(C)c1ccnc(N)c1: 2.1; 0.8; -0.6
CC(=O)Nc1cc(C(C)C)ccn1 + chlorine, ClCl -> CC(=O)Nc1nccc(C(C)C)c1Cl + hydrogen chloride, Cl: -24.9; -23.3; 17.1
CC(=O)Nc1cc(C(C)C)ccn1 + chlorine, ClCl -> CC(=O)Nc1cc(C(C)CCl)ccn1 + hydrogen chloride, Cl: -28.4; -27.9; 20.4
CC(=O)Nc1cc(C(F)(F)F)ccn1 + chlorine, ClCl -> CC(=O)Nc1nccc(C(F)(F)F)c1Cl + hydrogen chloride, Cl: -21.8; -20.3; 14.8
CC(=O)Nc1cc(C(F)(F)F)ccn1 + nitric acid, O[N+](=O)[O-] -> CC(=O)Nc1cc(C(F)(F)F)c([N+](=O)[O-])cn1 + water, O: -20.9; -19.0; 14.0
CC(=O)Nc1cc(C(F)(F)F)ccn1 + chlorine, ClCl -> O=C(CCl)Nc1cc(C(F)(F)F)ccn1 + hydrogen chloride, Cl: -26.0; -24.7; 18.1
CC(=O)Nc1cc(C(F)(F)F)ccn1 + water, O -> acetic acid, CC(=O)O + Nc1cc(C(F)(F)F)ccn1: 0.9; -0.5; 0.3
CC(=O)Nc1cc(C(F)(F)F)ccn1 + chlorine, ClCl -> CC(=O)Nc1cc(C(F)(F)F)c(Cl)cn1 + hydrogen chloride, Cl: -25.2; -24.4; 17.9
CC(=O)Nc1cc(C(F)(F)F)ccn1 + nitric acid, O[N+](=O)[O-] -> CC(=O)Nc1nccc(C(F)(F)F)c1[N+](=O)[O-] + water, O: -15.3; -12.8; 9.4
CC(=O)Nc1cc(C(F)(F)F)ccn1 + methane, C -> CC(=O)Nc1cc(C)ccn1 + fluoroform, FC(F)F: 2.7; 0.1; -0.1
CC(=O)Nc1cc(CO)ccn1 + chlorine, ClCl -> CC(=O)Nc1cc(C(O)Cl)ccn1 + hydrogen chloride, Cl: -32.2; -31.2; 22.8
CC(=O)Nc1cc(CO)ccn1 + chlorine, ClCl -> O=C(CCl)Nc1cc(CO)ccn1 + hydrogen chloride, Cl: -26.0; -24.8; 18.2
CC(=O)Nc1cc(CO)ccn1 + nitric acid, O[N+](=O)[O-] -> CC(=O)Nc1nccc(CO)c1[N+](=O)[O-] + water, O: -22.5; -19.4; 14.3
CC(=O)Nc1cc(CO)ccn1 + chlorine, ClCl -> CC(=O)Nc1cc(CO)c(Cl)cn1 + hydrogen chloride, Cl: -28.3; -27.3; 20.0
CC(=O)Nc1cc(CO)ccn1 + methane, C -> ethane, CC + O=CNc1cc(CO)ccn1: 8.9; 8.8; -6.4
CC(=O)Nc1cc(CO)ccn1 + water, O -> acetic acid, CC(=O)O + Nc1cc(CO)ccn1: 2.0; 0.7; -0.5
CC(=O)Nc1cc(CO)ccn1 + nitric acid, O[N+](=O)[O-] -> CC(=O)Nc1cc(CO)c([N+](=O)[O-])cn1 + water, O: -28.1; -25.8; 18.9
CC(=O)Nc1cc(CO)ccn1 -> CC(=O)Nc1cc(C=O)ccn1 + hydrogen, [H][H]: 15.9; 7.5; -5.5
CC(=O)Nc1cc(Cc2ccccc2)ccn1 + nitric acid, O[N+](=O)[O-] -> CC(=O)Nc1cc(Cc2ccccc2)cc([N+](=O)[O-])n1 + water, O: -29.3; -27.6; 20.3
CC(=O)Nc1cc(Cc2ccccc2)ccn1 + chlorine, ClCl -> CC(=O)Nc1cc(Cc2cccc(Cl)c2)ccn1 + hydrogen chloride, Cl: -29.6; -28.8; 21.1
CC(=O)Nc1cc(Cc2ccccc2)ccn1 + chlorine, ClCl -> CC(=O)Nc1cc(C(Cl)c2ccccc2)ccn1 + hydrogen chloride, Cl: -27.3; -26.4; 19.4
CC(=O)Nc1cc(Cc2ccccc2)ccn1 + chlorine, ClCl -> CC(=O)Nc1cc(Cc2ccccc2Cl)ccn1 + hydrogen chloride, Cl: -30.0; -29.0; 21.2
CC(=O)Nc1cc(Cc2ccccc2)ccn1 + chlorine, ClCl -> O=C(CCl)Nc1cc(Cc2ccccc2)ccn1 + hydrogen chloride, Cl: -26.3; -24.9; 18.3
CC(=O)Nc1cc(Cc2ccccc2)ccn1 + water, O -> acetic acid, CC(=O)O + Nc1cc(Cc2ccccc2)ccn1: 1.8; 0.2; -0.1
CC(=O)Nc1cc(Cc2ccccc2)ccn1 + nitric acid, O[N+](=O)[O-] -> CC(=O)Nc1cc(Cc2cccc([N+](=O)[O-])c2)ccn1 + water, O: -30.7; -28.9; 21.2
CC(=O)Nc1cc(Cc2ccccc2)ccn1 + methane, C -> ethane, CC + O=CNc1cc(Cc2ccccc2)ccn1: 8.8; 8.7; -6.3
CC(=O)Nc1cc(N)ccn1 + chlorine, ClCl -> CC(=O)Nc1cc(N)c(Cl)cn1 + hydrogen chloride, Cl: -29.6; -28.9; 21.2
CC(=O)Nc1cc(N)ccn1 + nitric acid, O[N+](=O)[O-] -> CC(=O)Nc1nccc(N)c1[N+](=O)[O-] + water, O: -24.5; -22.1; 16.2
CC(=O)Nc1cc(N)ccn1 + chlorine, ClCl -> CC(=O)Nc1cc(N)cc(Cl)n1 + hydrogen chloride, Cl: -31.0; -30.5; 22.3
CC(=O)Nc1cc(N)ccn1 + chlorine, ClCl -> Nc1ccnc(NC(=O)CCl)c1 + hydrogen chloride, Cl: -26.3; -25.1; 18.4
CC(=O)Nc1cc(N)ccn1 + methane, C -> ethane, CC + Nc1ccnc(NC=O)c1: 8.8; 8.7; -6.4
CC(=O)Nc1cc(N)ccn1 + nitric acid, O[N+](=O)[O-] -> CC(=O)Nc1cc(N)cc([N+](=O)[O-])n1 + water, O: -29.7; -28.4; 20.8
CC(=O)Nc1cc(N)ccn1 + water, O -> acetic acid, CC(=O)O + Nc1ccnc(N)c1: 2.5; 1.3; -0.9